Distorted molecules: calculated positions (Å) and forces (eV/Å, ±0.009); atoms in the order of the SMILES, hydrogens last

## N#C[C@@H]1CC[C@@H]1F

Energy above the relaxed shape: 7.056 eV

{"atoms": ["N", "C", "C", "C", "C", "C", "F", "H", "H", "H", "H", "H", "H"],
 "positions": [[-0.849, -1.843, -2.103], [-0.437, -1.312, -0.758], [-0.16, -0.899, 0.233], [-0.934, 0.413, 0.56], [0.225, 1.212, -0.082], [1.104, -0.01, 0.163], [2.04, -0.323, -0.781], [-0.165, -1.695, 0.972], [-0.991, 0.561, 1.635], [-1.92, 0.513, 0.12], [0.524, 2.153, 0.366], [0.061, 1.337, -1.151], [1.594, 0.016, 1.136]],
 "forces": [[3.417, 4.401, 11.056], [-11.068, -15.753, -37.64], [6.732, 9.578, 24.47], [-0.158, 1.147, 0.662], [-0.023, -0.106, -0.025], [1.123, 1.029, 0.427], [-0.311, -0.043, 0.188], [0.205, 0.031, 0.889], [0.027, -0.01, 0.032], [0.039, -0.184, -0.096], [0.003, -0.041, 0.029], [-0.004, -0.02, 0.019], [0.019, -0.028, -0.01]]}

## CN(C)CCCP(C)C

Energy above the relaxed shape: 4.720 eV

{"atoms": ["C", "N", "C", "C", "C", "C", "P", "C", "C", "H", "H", "H", "H", "H", "H", "H", "H", "H", "H", "H", "H", "H", "H", "H", "H", "H", "H"],
 "positions": [[-3.462, -0.496, -0.531], [-2.174, 0.234, -0.185], [-2.312, 1.588, -0.148], [-1.279, -0.112, -1.294], [0.216, 0.182, -0.995], [0.906, -0.157, 0.408], [2.614, 0.41, 0.737], [3.384, -0.629, -0.384], [2.663, -0.32, 2.187], [-3.351, -1.631, -0.465], [-3.869, -0.127, -1.341], [-4.152, -0.253, 0.391], [-2.751, 1.834, -1.1], [-3.188, 1.873, 0.642], [-1.385, 2.239, 0.275], [-1.637, 0.159, -2.232], [-1.154, -1.176, -1.332], [0.794, -0.042, -1.797], [0.119, 1.379, -0.979], [0.048, 0.335, 1.225], [0.654, -1.255, 0.509], [4.457, -0.752, -0.268], [3.228, -0.576, -1.409], [3.024, -1.716, -0.215], [2.005, 0.015, 3.144], [2.383, -1.482, 2.267], [3.723, -0.26, 2.665]],
 "forces": [[1.677, -1.327, 7.971], [0.676, -4.912, -0.956], [-2.056, 4.259, 3.44], [2.6, -2.628, 3.347], [-1.743, 6.062, 2.793], [-5.702, 0.345, -0.035], [-3.122, 4.859, -3.801], [1.624, -5.193, 0.426], [1.173, -5.175, 9.512], [0.208, 1.741, -0.585], [-2.151, 1.541, -4.504], [0.911, -0.386, -1.859], [0.27, 1.66, -0.772], [1.902, -0.62, -1.592], [-1.951, -1.729, -1.563], [-0.346, 1.246, -1.836], [-1.125, -1.16, -0.032], [1.725, -0.896, -2.379], [1.139, -2.066, -0.245], [2.712, -1.18, -1.978], [1.114, 0.667, 0.402], [0.264, 0.444, 0.199], [-0.582, 1.177, -1.812], [0.351, 1.255, 0.104], [1.204, 0.129, -2.729], [0.724, 2.056, -0.684], [-1.494, -0.165, -0.834]]}